Proton affinities (computed, gas phase, 298.15 K, from a machine-learned potential, ±2 kJ/mol)

NCn1nnnc1N

ion formed,atom,proton affinity (kJ/mol)
NCn1nn[nH+]c1N,N,924.8
NCn1n[nH+]nc1N,N,914.9
NCn1[nH+]nnc1N,N,863.0
Nc1nnnn1C[NH3+],N,838.2
NCn1nnnc1[NH3+],N,818.3

NNC(O)n1ccnc1

ion formed,atom,proton affinity (kJ/mol)
NNC(O)n1cc[nH+]c1,N,989.2
[NH3+]NC(O)n1ccnc1,N,868.0
N[NH2+]C(O)n1ccnc1,N,865.8

NNC1(F)CC(N)CS1

ion formed,atom,proton affinity (kJ/mol)
NNC1(F)CC([NH3+])CS1,N,946.3
N[NH2+]C1(F)CC(N)CS1,N,931.8
NC1CSC(F)(N[NH3+])C1,N,888.1

NNC1(N)NCCO1

ion formed,atom,proton affinity (kJ/mol)
NNC1(N)[NH2+]CCO1,N,963.3
NNC1([NH3+])NCCO1,N,943.3
NC1(N[NH3+])NCCO1,N,936.6
N[NH2+]C1(N)NCCO1,N,936.3

NNC1(S)CC(CO)C1

ion formed,atom,proton affinity (kJ/mol)
N[NH2+]C1(S)CC(CO)C1,N,955.9
[NH3+]NC1(S)CC(CO)C1,N,926.8

NNC1(S)CCNCC1

ion formed,atom,proton affinity (kJ/mol)
NNC1(S)CC[NH2+]CC1,N,958.8
[NH3+]NC1(S)CCNCC1,N,902.5

NNC12CCC1CNC2

ion formed,atom,proton affinity (kJ/mol)
NNC12CCC1C[NH2+]C2,N,988.6
[NH3+]NC12CCC1CNC2,N,946.3
N[NH2+]C12CCC1CNC2,N,938.9

NNC1C(C=O)C1C=O

ion formed,atom,proton affinity (kJ/mol)
N[NH2+]C1C(C=O)C1C=O,N,902.4
[NH3+]NC1C(C=O)C1C=O,N,897.9

NNC1CC(Br)NN1

ion formed,atom,proton affinity (kJ/mol)
NNC1CC(Br)N[NH2+]1,N,929.3
N[NH2+]C1CC(Br)NN1,N,926.0
[NH3+]NC1CC(Br)NN1,N,920.3
NNC1CC(Br)[NH2+]N1,N,916.2

NNC1CC(N)(CO)C1

ion formed,atom,proton affinity (kJ/mol)
NNC1CC([NH3+])(CO)C1,N,978.7
N[NH2+]C1CC(N)(CO)C1,N,969.3

NNC1CC1NCCO

ion formed,atom,proton affinity (kJ/mol)
NNC1CC1[NH2+]CCO,N,989.9
[NH3+]NC1CC1NCCO,N,959.2

NNC1CCC1

ion formed,atom,proton affinity (kJ/mol)
N[NH2+]C1CCC1,N,922.7
[NH3+]NC1CCC1,N,897.2